**Computed electron affinities of radicals (isolated molecules, 298.15 K, machine-learned potential, ±2 kJ/mol)**

radical: anion; electron affinity (kJ/mol)
- [NH]c1nncs1: [NH-]c1nncs1; 237.2
- Cc1ccc(C(Cl)C[O])cc1: Cc1ccc(C(Cl)C[O-])cc1; 236.4
- CC(C)OC(=O)[CH]CCO: CC(C)OC(=O)[CH-]CCO; 196.6
- CC(C)OC(=O)CCC[O]: CC(C)OC(=O)CCC[O-]; 195.0
- CON1CCC(C)[CH]C1=O: CON1CCC(C)[CH-]C1=O; 162.1